**Ladder of single atoms of Br and K, K8Br8, calculated**

Start (Å):
K -0.01 2.98 0.01
Br -0.12 6.01 -0.06
K -0.11 8.94 -0.11
Br 0.08 11.86 0.03
K 0.05 15.05 -0.03
Br 0.07 18.00 0.04
K 6.29 0.00 -0.09
Br 6.29 2.99 0.00
K 6.32 6.00 -0.00
Br 6.21 8.93 0.07
K 6.22 12.06 0.06
Br 6.38 15.05 -0.01
K 6.22 17.93 -0.05
Br 3.11 3.32 0.02
K 3.24 9.44 0.04
Br 3.12 15.26 0.10

Relaxed: K8Br8
Energy released: 658 kJ/mol, ±2%

Heated to 2200 K, 1.5 ps at each temperature: K7Br7 and KBr

**Pair of linked rings of single atoms of Cl and O, Cl12O12**

Start (Å):
Cl 4.14 0.04 0.02
Cl 3.34 2.03 0.02
Cl 1.96 3.41 0.00
Cl 0.13 3.91 0.08
Cl -1.99 3.59 -0.02
Cl -3.42 1.93 -0.05
Cl -3.93 -0.03 -0.06
Cl -3.35 -1.98 -0.00
Cl -2.05 -3.66 0.03
Cl 0.01 -3.95 0.04
Cl 1.96 -3.36 0.16
Cl 3.40 -1.90 -0.01
O 8.25 0.01 0.03
O 7.56 -0.03 1.95
O 6.05 0.05 3.37
O 4.09 0.02 3.88
O 2.04 0.09 3.51
O 0.63 -0.06 1.96
O 0.17 0.08 0.01
O 0.71 0.03 -2.02
O 2.08 0.00 -3.62
O 4.16 0.00 -3.99
O 6.00 0.01 -3.29
O 7.57 0.05 -2.03

Relaxed: 6 Cl2, 5 O2 and 2 O
Energy released: 829 kcal/mol, ±2%

Relaxed positions (Å):
Cl (5.56, -0.68, -0.54); Cl (4.21, 2.21, -0.15); Cl (3.02, 3.79, -0.01); Cl (-0.47, 2.95, 0.41); Cl (-2.12, 4.02, 0.10); Cl (-3.97, 1.41, 0.02); Cl (-5.07, -0.25, -0.02); Cl (-3.63, -3.15, 0.13); Cl (-3.26, -5.11, 0.16); Cl (-0.14, -4.38, 0.56); Cl (1.74, -3.77, 0.85); Cl (3.77, -1.48, -0.24); O (8.49, 0.06, 1.59); O (8.23, -1.07, 1.94); O (5.57, 0.81, 2.85); O (4.57, 0.13, 2.78); O (1.63, 1.02, 1.21); O (-0.11, -0.83, 0.62); O (-1.12, -0.64, -0.01); O (1.24, 0.64, -1.85); O (2.13, 0.92, -2.61); O (5.01, 1.32, -3.61); O (6.11, 1.63, -3.24); O (8.10, 0.75, -1.00)

**Spiral of single atoms of O, O29**

Start (Å):
O (-0.36, 0.74, -0.02); O (-1.42, -0.07, -0.01); O (-1.08, -1.29, 0.02); O (0.03, -2.13, -0.06); O (1.36, -1.77, -0.08); O (2.46, -0.76, 0.02); O (2.72, 0.58, -0.11); O (2.31, 1.87, -0.05); O (1.23, 2.86, 0.02); O (0.06, 3.39, -0.02); O (-1.39, 3.22, -0.00); O (-2.53, 2.64, -0.06); O (-3.50, 1.72, 0.03); O (-3.93, 0.20, 0.12); O (-3.99, -1.05, 0.04); O (-3.64, -2.49, -0.06); O (-2.79, -3.69, -0.05); O (-1.45, -4.35, 0.02); O (-0.25, -4.79, 0.15); O (1.12, -4.64, -0.05); O (2.48, -4.33, -0.00); O (3.67, -3.44, -0.06); O (4.57, -2.43, -0.18); O (5.23, -1.23, 0.11); O (5.27, 0.27, 0.03); O (5.27, 1.54, -0.03); O (4.79, 2.87, 0.10); O (4.05, 4.13, -0.11); O (3.00, 5.03, 0.06)

Relaxed: 4 O3, 8 O2 and O
Energy released: 1018 kcal/mol, ±2%

Relaxed positions (Å):
O (-0.99, 1.35, -0.23); O (-2.08, 0.84, -0.24); O (-2.35, -2.28, 0.15); O (0.59, -3.32, -0.23); O (1.64, -2.71, -0.28); O (4.00, -0.72, -0.06); O (3.61, 0.07, -0.97); O (3.05, 1.15, -0.60); O (1.27, 3.49, -0.31); O (0.46, 4.38, -0.19); O (-2.56, 4.35, -0.14); O (-3.81, 4.27, -0.34); O (-4.42, 3.29, 0.21); O (-5.21, 0.40, 0.33); O (-4.89, -0.76, 0.23); O (-4.92, -3.75, 0.04); O (-5.09, -4.93, -0.15); O (-1.98, -5.32, 0.24); O (-1.05, -6.04, 0.49); O (2.02, -6.11, 0.23); O (3.11, -5.62, 0.13); O (5.32, -3.49, 0.09); O (6.22, -2.81, -0.50); O (6.77, -1.88, 0.17); O (6.34, 1.17, 0.26); O (6.34, 2.35, 0.74); O (5.38, 3.11, 0.42); O (3.63, 5.59, 0.14); O (2.91, 6.56, 0.13)

Heated to 2200 K, 1.5 ps at each temperature: O3, 11 O2 and 4 O

**Star of single atoms of Ca and F, Ca10F10**

Start (Å):
Ca (-0.63, 5.30, -0.01); F (-1.27, 3.24, -0.15); Ca (-2.02, 1.30, 0.07); F (-2.54, -0.72, 0.02); Ca (-3.15, -2.73, 0.08); F (-3.91, -4.72, -0.05); Ca (-1.81, -4.10, 0.05); F (-0.13, -2.96, -0.04); Ca (1.43, -1.72, 0.03); F (3.34, -0.41, -0.06); Ca (4.88, 0.74, -0.02); F (6.62, 2.08, 0.04); Ca (3.18, 2.26, -0.03); F (1.09, 2.30, -0.08); Ca (-3.19, 2.23, 0.04); F (-5.21, 2.19, 0.00); Ca (-4.98, 0.79, -0.01); F (1.86, -4.11, 0.01); Ca (3.60, -5.47, 0.03); F (3.19, -2.79, -0.04)

Relaxed: Ca10F10
Energy released: 4688 kJ/mol, ±2%

Heated to 2200 K, 1.5 ps at each temperature: Ca8F10 and 2 Ca